**Electron affinities of radicals (calculated, isolated molecules, 298.15 K, machine-learned potential, ±0.5 kcal/mol)**

{"radical": "[NH]c1ccc([SiH2]OCCc2ccccc2)cc1", "anion": "[NH-]c1ccc([SiH2]OCCc2ccccc2)cc1", "electron_affinity_kcal_per_mol": 48.1}
{"radical": "O=C(O)[CH]CO[SiH2]CF", "anion": "O=C(O)[CH-]CO[SiH2]CF", "electron_affinity_kcal_per_mol": 60.7}
{"radical": "[O]C(=O)CCO[SiH2]c1ccc(Cl)cc1", "anion": "O=C([O-])CCO[SiH2]c1ccc(Cl)cc1", "electron_affinity_kcal_per_mol": 87.2}
{"radical": "O=C(O)[CH]CO[SiH2]c1ccc(Cl)cc1", "anion": "O=C(O)[CH-]CO[SiH2]c1ccc(Cl)cc1", "electron_affinity_kcal_per_mol": 59.0}
{"radical": "[O]C(=O)CCO[SiH3]", "anion": "O=C([O-])CCO[SiH3]", "electron_affinity_kcal_per_mol": 82.6}
{"radical": "O=C(O)[CH]CO[SiH3]", "anion": "O=C(O)[CH-]CO[SiH3]", "electron_affinity_kcal_per_mol": 52.9}
{"radical": "O=C(O)[CH]O[SiH3]", "anion": "O=C(O)[CH-]O[SiH3]", "electron_affinity_kcal_per_mol": 35.6}